Reaction enthalpies from bond strengths, computed (isolated molecules, 298.15 K, bond dissociation enthalpies in kJ/mol, from a machine-learned potential, ±2 kJ/mol):

CCC(CC(=O)O)(OC)OC + OO → O=C(O)CO + CCC(O)(OC)OC; broken C-C in CCC(CC(=O)O)(OC)OC 349, O-O in OO 210; formed C-O in O=C(O)CO 379, C-O in CCC(O)(OC)OC 435; ΔH 559 - 814 = -255 kJ/mol